## Bond lengths and angles, calculated (isolated molecules, atoms numbered as in the SMILES, hydrogens last)

### C[C@@H]1CC[C@]23[C@@H](CC[C@H]2NC[C@@H]3C(C)(C)C)C1

bond     length (Å)
C1-C2    1.521
C2-C3    1.523
C3-C4    1.526
C4-C5    1.530
C5-C6    1.555
C6-C7    1.541
C7-C8    1.544
C8-C9    1.529
C9-N10   1.463
N10-C11  1.470
C11-C12  1.552
C12-C13  1.557
C13-C14  1.533
C13-C15  1.537
C13-C16  1.529
C6-C17   1.526
C17-C2   1.524
C9-C5    1.533
C12-C5   1.556

angle      value (degrees)
C1-C2-C3   111.6
C1-C2-C17  111.1
C3-C2-C17  108.9
C2-C3-C4   111.0
C3-C4-C5   114.0
C4-C5-C6   109.0
C4-C5-C9   110.9
C4-C5-C12  120.2
C6-C5-C9   100.8
C6-C5-C12  109.4
C9-C5-C12  104.8
C5-C6-C7   105.1
C5-C6-C17  114.2
C7-C6-C17  114.6

### C[C@@H]1CC[C@]23[C@@H](CC[C@H]2NC[C@H]3C(C)(C)C)C1

bond     length (Å)
C1-C2    1.521
C2-C3    1.522
C3-C4    1.527
C4-C5    1.547
C5-C6    1.558
C6-C7    1.554
C7-C8    1.534
C8-C9    1.518
C9-N10   1.457
N10-C11  1.463
C11-C12  1.547
C12-C13  1.549
C13-C14  1.530
C13-C15  1.527
C13-C16  1.535
C6-C17   1.528
C17-C2   1.523
C9-C5    1.542
C12-C5   1.561

angle      value (degrees)
C1-C2-C3   111.4
C1-C2-C17  111.2
C3-C2-C17  108.5
C2-C3-C4   111.9
C3-C4-C5   118.0
C4-C5-C6   113.2
C4-C5-C9   107.7
C4-C5-C12  114.9
C6-C5-C9   101.8
C6-C5-C12  116.8
C9-C5-C12  100.1
C5-C6-C7   106.4
C5-C6-C17  114.9
C7-C6-C17  111.7

### CP(C)[C@@H]1CCCC[C@H]1/C=N/c1cc2ccccc2cn1

bond     length (Å)
C1-P2    1.838
P2-C3    1.837
P2-C4    1.863
C4-C5    1.528
C5-C6    1.527
C6-C7    1.523
C7-C8    1.523
C8-C9    1.534
C9-C10   1.494
C10=N11  1.277
N11-C12  1.412
C12:C13  1.374
C13:C14  1.411
C14:C15  1.416
C15:C16  1.371
C16:C17  1.414
C17:C18  1.371
C18:C19  1.413
C19:C20  1.418
C20:N21  1.309
C9-C4    1.539
N21:C12  1.361
C19:C14  1.413

angle       value (degrees)
C1-P2-C3    99.5
C1-P2-C4    101.6
C3-P2-C4    101.5
P2-C4-C5    117.2
P2-C4-C9    109.3
C5-C4-C9    110.2
C4-C5-C6    111.4
C5-C6-C7    111.4
C6-C7-C8    110.9
C7-C8-C9    111.1
C8-C9-C10   109.4
C8-C9-C4    110.6
C10-C9-C4   112.0
C9-C10-N11  120.5

### CP(C)[C@@H]1CCCC[C@H]1/C=N\c1cc2ccccc2cn1

bond     length (Å)
C1-P2    1.841
P2-C3    1.841
P2-C4    1.863
C4-C5    1.533
C5-C6    1.525
C6-C7    1.521
C7-C8    1.521
C8-C9    1.536
C9-C10   1.500
C10=N11  1.273
N11-C12  1.407
C12:C13  1.375
C13:C14  1.409
C14:C15  1.418
C15:C16  1.370
C16:C17  1.416
C17:C18  1.370
C18:C19  1.415
C19:C20  1.414
C20:N21  1.314
C9-C4    1.542
N21:C12  1.360
C19:C14  1.415

angle       value (degrees)
C1-P2-C3    96.9
C1-P2-C4    100.2
C3-P2-C4    101.8
P2-C4-C5    109.7
P2-C4-C9    111.0
C5-C4-C9    109.5
C4-C5-C6    112.4
C5-C6-C7    111.1
C6-C7-C8    110.6
C7-C8-C9    111.6
C8-C9-C10   107.8
C8-C9-C4    111.5
C10-C9-C4   111.3
C9-C10-N11  129.5

### CNC[P@@](C)S[C@H]1C[C@@H]2CCC[C@]2(C(C)(C)CC(N)=O)C1

bond     length (Å)
C1-N2    1.455
N2-C3    1.449
C3-P4    1.849
P4-C5    1.838
P4-S6    2.110
S6-C7    1.822
C7-C8    1.525
C8-C9    1.529
C9-C10   1.536
C10-C11  1.524
C11-C12  1.528
C12-C13  1.552
C13-C14  1.565
C14-C15  1.532
C14-C16  1.533
C14-C17  1.548
C17-C18  1.515
C18-N19  1.364
C18=O20  1.217
C13-C21  1.549
C21-C7   1.526
C13-C9   1.575

angle       value (degrees)
C1-N2-C3    112.1
N2-C3-P4    110.3
C3-P4-C5    98.0
C3-P4-S6    99.7
C5-P4-S6    98.9
P4-S6-C7    101.8
S6-C7-C8    116.2
S6-C7-C21   115.6
C8-C7-C21   103.3
C7-C8-C9    102.8
C8-C9-C10   113.2
C8-C9-C13   105.9
C10-C9-C13  106.2
C9-C10-C11  104.8

### c1ccc2c3c(ccc2c1)CCCN3

bond     length (Å)
C1:C2    1.409
C2:C3    1.373
C3:C4    1.417
C4:C5    1.434
C5:C6    1.383
C6:C7    1.414
C7:C8    1.367
C8:C9    1.417
C9:C10   1.415
C6-C11   1.509
C11-C12  1.522
C12-C13  1.516
C13-N14  1.454
C10:C1   1.371
C9:C4    1.419
N14-C5   1.396

angle      value (degrees)
C2-C1-C10  119.8
C1-C2-C3   120.3
C2-C3-C4   121.1
C3-C4-C5   122.3
C3-C4-C9   118.4
C5-C4-C9   119.3
C4-C5-C6   119.9
C4-C5-N14  118.8
C6-C5-N14  121.2
C5-C6-C7   119.4
C5-C6-C11  121.2
C7-C6-C11  119.4
C6-C7-C8   122.0
C7-C8-C9   119.7